Computed vibrations (isolated molecules, harmonic)

NC(=O)[C@@]12NCC[C@@H]1COCN2, C7H13N3O2

Harmonic vibrations (cm^-1): 60, 103, 139, 192, 201, 275, 300, 309, 363, 372, 438, 443, 487, 568, 608, 638, 656, 697, 757, 778, 819, 842, 885, 934, 965, 972, 994, 1009, 1056, 1087, 1094, 1106, 1121, 1142, 1175, 1207, 1220, 1240, 1263, 1277, 1297, 1320, 1341, 1346, 1367, 1386, 1398, 1422, 1451, 1496, 1498, 1502, 1517, 1536, 1601, 1760, 3002, 3024, 3054, 3060, 3089, 3096, 3110, 3139, 3143, 3493, 3540, 3590, 3734
Zero-point energy: 5.896 eV
Entropy at 298.15 K (vibrations below 60 cm^-1 counted as 60): 417.4 J/(mol K)
Rotational constants (GHz): 1.388, 0.960, 0.735

NC(=O)[C@@]12NCC[C@H]1COCN2, C7H13N3O2

Harmonic vibrations (cm^-1): 80, 101, 149, 193, 233, 274, 314, 340, 383, 402, 437, 457, 488, 553, 602, 625, 653, 684, 708, 782, 838, 852, 884, 923, 937, 968, 986, 1016, 1062, 1080, 1097, 1111, 1129, 1162, 1199, 1208, 1216, 1242, 1255, 1266, 1302, 1326, 1350, 1353, 1376, 1390, 1406, 1423, 1433, 1473, 1499, 1507, 1520, 1531, 1593, 1757, 3013, 3024, 3036, 3043, 3082, 3095, 3118, 3139, 3148, 3508, 3535, 3579, 3722
Zero-point energy: 5.900 eV
Entropy at 298.15 K (vibrations below 60 cm^-1 counted as 60): 411.6 J/(mol K)
Rotational constants (GHz): 1.271, 1.038, 0.824

NC(=O)[C@@]12NCC[C@@H]3SCC[C@@]31CCNCC[C@H]2C=O, C14H23N3O2S

Harmonic vibrations (cm^-1): 79, 84, 99, 120, 132, 144, 154, 172, 186, 219, 236, 247, 276, 281, 303, 327, 346, 352, 371, 377, 394, 410, 415, 434, 468, 497, 517, 558, 573, 588, 614, 648, 687, 734, 746, 751, 766, 794, 817, 828, 838, 847, 865, 894, 905, 929, 937, 955, 972, 1000, 1018, 1022, 1024, 1046, 1062, 1076, 1097, 1104, 1121, 1134, 1145, 1158, 1168, 1178, 1198, 1207, 1220, 1228, 1240, 1257, 1262, 1286, 1297, 1304, 1307, 1325, 1333, 1342, 1352, 1369, 1380, 1384, 1389, 1398, 1408, 1430, 1437, 1484, 1485, 1498, 1501, 1507, 1509, 1511, 1520, 1524, 1536, 1634, 1738, 1758, 2928, 2954, 2962, 2962, 3034, 3050, 3051, 3063, 3064, 3065, 3073, 3084, 3090, 3096, 3109, 3118, 3121, 3144, 3155, 3546, 3548, 3562, 3702
Zero-point energy: 10.184 eV
Entropy at 298.15 K (vibrations below 60 cm^-1 counted as 60): 553.7 J/(mol K)
Rotational constants (GHz): 0.454, 0.333, 0.252

NC(=O)[C@@]12OC[C@@H]3[C@H](CCO)COC[C@]31[C@H](OC(F)(F)F)[C@@H]2Br, C13H17BrF3NO5

Harmonic vibrations (cm^-1): 23, 44, 47, 55, 62, 71, 91, 104, 123, 149, 161, 178, 186, 200, 214, 237, 246, 272, 296, 317, 344, 370, 382, 402, 419, 436, 461, 474, 492, 497, 545, 554, 597, 621, 626, 637, 643, 662, 678, 705, 740, 767, 803, 820, 876, 904, 915, 949, 956, 963, 990, 1002, 1009, 1026, 1032, 1053, 1095, 1102, 1104, 1112, 1120, 1144, 1151, 1155, 1180, 1199, 1212, 1214, 1222, 1239, 1242, 1247, 1251, 1280, 1290, 1296, 1303, 1313, 1315, 1337, 1353, 1368, 1379, 1388, 1410, 1412, 1423, 1433, 1441, 1456, 1492, 1499, 1508, 1532, 1542, 1603, 1758, 2962, 2988, 3000, 3028, 3039, 3054, 3085, 3097, 3104, 3109, 3122, 3129, 3138, 3150, 3596, 3738, 3859
Zero-point energy: 8.477 eV
Entropy at 298.15 K (vibrations below 60 cm^-1 counted as 60): 641.8 J/(mol K)
Rotational constants (GHz): 0.254, 0.221, 0.164

NC(=O)[C@@]12OC[C@H]3[C@@H](CCO)COC[C@@]31[C@@H](OC(F)(F)F)[C@@H]2Br, C13H17BrF3NO5

Harmonic vibrations (cm^-1): 26, 40, 47, 58, 79, 92, 112, 115, 124, 140, 147, 199, 206, 219, 235, 248, 254, 288, 304, 308, 357, 373, 388, 422, 437, 456, 462, 485, 500, 528, 535, 559, 579, 605, 618, 628, 631, 643, 675, 695, 726, 771, 828, 841, 858, 871, 884, 895, 905, 915, 942, 959, 978, 1018, 1024, 1058, 1072, 1080, 1101, 1105, 1114, 1121, 1127, 1139, 1156, 1190, 1193, 1201, 1210, 1217, 1230, 1240, 1255, 1264, 1271, 1294, 1302, 1315, 1319, 1333, 1342, 1361, 1378, 1395, 1397, 1409, 1444, 1452, 1453, 1481, 1490, 1504, 1521, 1543, 1551, 1631, 1766, 3004, 3007, 3019, 3030, 3056, 3060, 3068, 3086, 3114, 3115, 3119, 3140, 3144, 3175, 3579, 3708, 3762
Zero-point energy: 8.458 eV
Entropy at 298.15 K (vibrations below 60 cm^-1 counted as 60): 632.3 J/(mol K)
Rotational constants (GHz): 0.266, 0.196, 0.166

NC(=O)[C@@]12SC[C@@H](S(N)(=O)=O)[C@@H]1C[C@@](N)([N+](=O)[O-])C[C@@H]2/C=N\O, C10H17N5O6S2

Harmonic vibrations (cm^-1): 27, 38, 55, 63, 78, 101, 112, 139, 148, 164, 178, 183, 197, 220, 238, 246, 260, 282, 288, 294, 325, 337, 359, 369, 385, 399, 405, 418, 444, 465, 498, 510, 518, 536, 545, 552, 569, 584, 606, 623, 662, 674, 680, 722, 733, 756, 769, 780, 831, 852, 872, 888, 907, 919, 928, 938, 964, 976, 988, 1038, 1055, 1082, 1101, 1116, 1119, 1131, 1146, 1158, 1178, 1190, 1205, 1213, 1228, 1277, 1280, 1297, 1307, 1335, 1340, 1350, 1374, 1380, 1385, 1391, 1399, 1406, 1416, 1423, 1464, 1485, 1494, 1573, 1599, 1621, 1664, 1707, 1742, 3056, 3062, 3080, 3084, 3088, 3108, 3120, 3129, 3139, 3159, 3464, 3509, 3576, 3602, 3631, 3705, 3844
Zero-point energy: 8.408 eV
Entropy at 298.15 K (vibrations below 60 cm^-1 counted as 60): 642.0 J/(mol K)
Rotational constants (GHz): 0.326, 0.213, 0.174